Vibrations (calculated, gas phase, harmonic):

Cc1sc2ccc([Si](C)(C)C)cc2c1Sc1ccccc1, C18H20S2Si

Frequencies (harmonic, cm-1): 13, 16, 29, 49, 54, 80, 104, 117, 140, 148, 156, 172, 177, 184, 189, 195, 212, 219, 228, 273, 303, 321, 328, 332, 406, 425, 430, 444, 455, 477, 487, 540, 566, 623, 640, 642, 676, 683, 702, 702, 703, 707, 745, 750, 754, 770, 772, 803, 817, 853, 862, 864, 874, 918, 920, 968, 986, 991, 1003, 1014, 1044, 1045, 1060, 1079, 1099, 1113, 1124, 1172, 1185, 1191, 1200, 1281, 1286, 1287, 1294, 1297, 1308, 1340, 1351, 1413, 1430, 1457, 1459, 1461, 1469, 1470, 1474, 1477, 1481, 1488, 1494, 1514, 1569, 1580, 1623, 1629, 1633, 3023, 3025, 3025, 3041, 3106, 3106, 3108, 3108, 3109, 3112, 3112, 3135, 3156, 3175, 3177, 3182, 3191, 3192, 3198, 3209
Zero-point energy: 203.5 kcal/mol
Entropy at 298.15 K (vibrations below 60 cm^-1 counted as 60): 657.2 J/(mol K)
Rotational constants (GHz): 0.278, 0.214, 0.141

Clc1ccc([C@H]2CC[C@H](Br)CC2)cc1, C12H14BrCl

Frequencies (harmonic, cm-1): 31, 40, 56, 138, 150, 178, 225, 234, 255, 318, 351, 370, 415, 419, 455, 471, 497, 538, 642, 693, 733, 733, 800, 817, 839, 840, 866, 912, 918, 959, 980, 982, 1011, 1034, 1041, 1075, 1106, 1117, 1121, 1128, 1172, 1198, 1201, 1235, 1238, 1266, 1296, 1305, 1322, 1323, 1334, 1354, 1376, 1380, 1389, 1398, 1443, 1485, 1490, 1496, 1506, 1532, 1620, 1646, 3009, 3024, 3030, 3040, 3041, 3081, 3082, 3085, 3100, 3107, 3176, 3178, 3211, 3212
Zero-point energy: 145.6 kcal/mol
Entropy at 298.15 K (vibrations below 60 cm^-1 counted as 60): 480.2 J/(mol K)
Rotational constants (GHz): 2.413, 0.125, 0.124